Reaction enthalpies from bond strengths (computed, isolated molecules, 298.15 K, bond dissociation enthalpies in kJ/mol, ±2 kJ/mol)

CC(=O)Nc1cccc(CO)c1 + C → CNc1cccc(CO)c1 + CC=O
Broken: N-C in CC(=O)Nc1cccc(CO)c1 347, C-H in C 438
Formed: N-C in CNc1cccc(CO)c1 302, C-H in CC=O 373
ΔH = 785 - 675 = 110 kJ/mol